Reaction thermochemistry, computed (gas phase, 298.15 K, from a machine-learned potential, ±3 kJ/mol)

reaction: type | ΔH (kJ/mol) | Gibbs energy of reaction (kJ/mol)
CN(C)c1cnccc1O + nitric acid (O[N+](=O)[O-]) -> CN(C)c1cnc([N+](=O)[O-])cc1O + water (O): nitration of the aromatic ring with nitric acid | -121.9 | -116.2
CN(C)c1cnccc1S(C)(=O)=O + chlorine (ClCl) -> CN(C)c1c(S(C)(=O)=O)ccnc1Cl + hydrogen chloride (Cl): chlorination of the aromatic ring | -117.0 | -115.9
CN(C)c1cnccc1[N+](=O)[O-] + chlorine (ClCl) -> CN(C)c1cnc(Cl)cc1[N+](=O)[O-] + hydrogen chloride (Cl): chlorination of the aromatic ring | -117.9 | -117.0
COC(=O)c1ccncc1-c1ccccc1 + chlorine (ClCl) -> O=C(OCCl)c1ccncc1-c1ccccc1 + hydrogen chloride (Cl): chlorination of a saturated carbon | -116.2 | -112.0